## Electron affinities of radicals, computed (isolated molecules, 298.15 K, ±1.8 kJ/mol)

radical	anion	electron affinity (kJ/mol)
CSC[CH]C(=O)OO	CSC[CH-]C(=O)OO	235
CSCCC(=O)O[O]	CSCCC(=O)O[O-]	262
CSC[CH]C(C)=O	CSC[CH-]C(C)=O	196
[CH2]C(=O)CCSC	[CH2-]C(=O)CCSC	197
CSC[CH]C(N)=O	CSC[CH-]C(N)=O	174
CSCCC([NH])=O	CSCCC([NH-])=O	297
CSCC[CH]C#N	CSCC[CH-]C#N	156